Enthalpies of isomers of C12H13NO3, calculated (isolated molecules, 298.15 K, machine-learned potential, ±0.011 eV)

isomer                                relative enthalpy (eV)
NC(=O)[C@@H]1C[C@H](Cc2ccccc2)OC1=O   0.024
NC(=O)[C@@H]1C[C@@H](Cc2ccccc2)OC1=O  0.000